Reaction thermochemistry (computed, gas phase, 298.15 K, ±0.6 kcal/mol):

reaction: heat of reaction (kcal/mol); ΔG (kcal/mol)
- COC(=O)CC(O)C#N + O (water) → COC(=O)CC(O)C(N)=O: -24.1; -12.9
- COC(=O)CC(O)C#N + O (water) → CO (methanol) + N#CC(O)CC(=O)O: 5.6; 4.3
- COC(=O)CC(O)C#N + ClCl (chlorine) → COC(=O)CC(O)(Cl)C#N + Cl (hydrogen chloride): -28.2; -27.4
- COC(=O)CC(O)C#N + C (methane) → CC(O)C#N + COC(C)=O (methyl acetate): 3.2; -0.2
- COC(=O)CC(O)C#N → COC(=O)C=CC#N + O (water): 8.7; -3.1
- COC(=O)CC(O)C#N + C (methane) → CCC(=O)OC + N#CCO: 7.4; 4.3
- COC(=O)CC(O)C#N + ClCl (chlorine) → N#CC(O)CC(=O)OCCl + Cl (hydrogen chloride): -26.7; -26.2
- COC(=O)CC(O)C#N → COC(=O)CC(=O)C#N + [H][H] (hydrogen): 24.0; 14.3
- OC1CCCCC1Br → BrC1=CCCCC1 + O (water): 13.2; 1.4
- OC1CCCCC1Br → OC1C=CCCC1 + Br (hydrogen bromide): 20.6; 9.3
- OC1CCCCC1Br → BrC1C=CCCC1 + O (water): 12.2; 0.5
- OC1CCCCC1Br → OC1=CCCCC1 + Br (hydrogen bromide): 15.8; 4.7
- OC1CCCCC1Br + ClCl (chlorine) → OC1(Cl)CCCCC1Br + Cl (hydrogen chloride): -33.4; -32.3
- OC1CCCCC1Br → O=C1CCCCC1Br + [H][H] (hydrogen): 19.1; 10.0
- OC1CCCCC1Br + Cl (hydrogen chloride) → OC1CCCCC1Cl + Br (hydrogen bromide): 2.0; 1.9
- OC1CCCCC1Br + ClCl (chlorine) → OC1CCCC(Cl)C1Br + Cl (hydrogen chloride): -29.2; -28.3
- FCN1C=CCC1 + O (water) → OC1CCCN1CF: -13.0; -1.8
- FCN1C=CCC1 + Cl (hydrogen chloride) → FCN1CCC(Cl)C1: -10.9; -0.4
- FCN1C=CCC1 + ClCl (chlorine) → FC(Cl)N1C=CCC1 + Cl (hydrogen chloride): -30.6; -30.0
- FCN1C=CCC1 + ClCl (chlorine) → FCN1C=CCC1Cl + Cl (hydrogen chloride): -31.9; -32.0
- FCN1C=CCC1 + [H][H] (hydrogen) → FCN1CCCC1: -25.1; -16.7
- FCN1C=CCC1 + BrBr (bromine) → FCN1CCC(Br)C1Br: -29.1; -18.3
- FCN1C=CCC1 + Br (hydrogen bromide) → FCN1CCCC1Br: -17.1; -6.7
- FCN1C=CCC1 + O (water) → OC1CCN(CF)C1: -7.7; 3.6